# Computed deprotonation enthalpies of NC(=O)CC(=S)Cl (isolated molecules, 298.15 K, ±0.4 kcal/mol)

| ion formed | atom | deprotonation enthalpy (kcal/mol) |
| --- | --- | --- |
| NC(=O)[CH-]C(=S)Cl | C | 328.1 |
| [NH-]C(=O)CC(=S)Cl | N | 348.9 |